Conformers (calculated, gas phase, atoms numbered as in the SMILES, hydrogens last, from a machine-learned potential, ±0.1 kcal/mol):

C/N=C(\CCCl)C(C)C:

| conformer | shape | relative energy (kcal/mol) |
| --- | --- | --- |
| 1 | N2-C3-C4-C5 85°; C3-C4-C5-Cl6 177°; N2-C3-C7-C8 -23° | 0.00 |
| 2 | N2-C3-C4-C5 75°; C3-C4-C5-Cl6 -180°; N2-C3-C7-C8 112° | 0.15 |
| 3 | N2-C3-C4-C5 -115°; C3-C4-C5-Cl6 64°; N2-C3-C7-C8 -61° | 0.86 |
| 4 | N2-C3-C4-C5 137°; C3-C4-C5-Cl6 -60°; N2-C3-C7-C8 116° | 0.87 |
| 5 | N2-C3-C4-C5 114°; C3-C4-C5-Cl6 -60°; N2-C3-C7-C8 145° | 2.24 |

NC(=O)c1cccc(NCCc2ccccc2)c1:

| conformer | shape | relative energy (kcal/mol) |
| --- | --- | --- |
| 1 | H19-N1-C2-O3 -160°; N1-C2-C4-C5 21°; C7-C8-N9-C10 29°; C8-N9-C10-C11 63°; N9-C10-C11-C12 59° | 0.00 |
| 2 | H19-N1-C2-O3 9°; N1-C2-C4-C5 -17°; C7-C8-N9-C10 28°; C8-N9-C10-C11 63°; N9-C10-C11-C12 58° | 0.29 |
| 3 | H19-N1-C2-O3 -10°; N1-C2-C4-C5 19°; C7-C8-N9-C10 -163°; C8-N9-C10-C11 174°; N9-C10-C11-C12 -60° | 0.50 |
| 4 | H19-N1-C2-O3 9°; N1-C2-C4-C5 -19°; C7-C8-N9-C10 -162°; C8-N9-C10-C11 65°; N9-C10-C11-C12 -169° | 0.69 |
| 5 | H19-N1-C2-O3 160°; N1-C2-C4-C5 -18°; C7-C8-N9-C10 17°; C8-N9-C10-C11 177°; N9-C10-C11-C12 -61° | 0.77 |

C(#C[C@@H]1CCc2nscc2CCS1)c1ccc2ncncc2c1:

| conformer | shape | relative energy (kcal/mol) |
| --- | --- | --- |
| 1 | differs in other angles | 0.00 |
| 2 | differs in other angles | 0.12 |
| 3 | differs in other angles | 0.91 |
| 4 | differs in other angles | 1.74 |
| 5 | differs in other angles | 1.82 |

C[Si](C)(C)[C@@H]1[C@@H](CO)CC[C@@H]1F:

| conformer | shape | relative energy (kcal/mol) |
| --- | --- | --- |
| 1 | C1-Si2-C5-C6 172°; C5-C6-C7-O8 62°; C6-C7-O8-H26 -180° | 0.00 |
| 2 | C1-Si2-C5-C6 173°; C5-C6-C7-O8 -177°; C6-C7-O8-H26 -179° | 0.15 |
| 3 | C1-Si2-C5-C6 168°; C5-C6-C7-O8 -66°; C6-C7-O8-H26 60° | 0.61 |
| 4 | C1-Si2-C5-C6 -53°; C5-C6-C7-O8 59°; C6-C7-O8-H26 -179° | 1.60 |
| 5 | C1-Si2-C5-C6 66°; C5-C6-C7-O8 -65°; C6-C7-O8-H26 179° | 2.44 |

C[Si](C)(C)[C@@H]1[C@@H](CO)CC[C@H]1F:

| conformer | shape | relative energy (kcal/mol) |
| --- | --- | --- |
| 1 | C1-Si2-C5-C6 -61°; C5-C6-C7-O8 66°; C6-C7-O8-H26 -36° | 0.00 |
| 2 | C1-Si2-C5-C6 -173°; C5-C6-C7-O8 -178°; C6-C7-O8-H26 -179° | 0.26 |
| 3 | C1-Si2-C5-C6 -53°; C5-C6-C7-O8 179°; C6-C7-O8-H26 65° | 0.69 |
| 4 | C1-Si2-C5-C6 -53°; C5-C6-C7-O8 59°; C6-C7-O8-H26 -180° | 1.42 |
| 5 | C1-Si2-C5-C6 -178°; C5-C6-C7-O8 -175°; C6-C7-O8-H26 -177° | 1.67 |

C[Si](C)(C)[C@@H]1[C@H](CO)CC[C@@H]1F:

| conformer | shape | relative energy (kcal/mol) |
| --- | --- | --- |
| 1 | C1-Si2-C5-C6 -53°; C5-C6-C7-O8 -66°; C6-C7-O8-H26 55° | 0.00 |
| 2 | C1-Si2-C5-C6 171°; C5-C6-C7-O8 67°; C6-C7-O8-H26 65° | 0.67 |
| 3 | C1-Si2-C5-C6 -54°; C5-C6-C7-O8 -175°; C6-C7-O8-H26 179° | 1.32 |
| 4 | C1-Si2-C5-C6 -175°; C5-C6-C7-O8 -61°; C6-C7-O8-H26 172° | 3.19 |
| 5 | C1-Si2-C5-C6 176°; C5-C6-C7-O8 174°; C6-C7-O8-H26 -179° | 4.48 |